Electron affinities of radicals (computed, isolated molecules, 298.15 K, from a machine-learned potential, ±1.9 kJ/mol):

radical            anion               electron affinity (kJ/mol)
NC([CH]C(=O)O)CCl  NC([CH-]C(=O)O)CCl  216
NC(CCl)CC([O])=O   NC(CCl)CC(=O)[O-]   367